Calculated proton affinities (isolated molecules, 298.15 K, ±0.02 eV):

CC(=O)Cc1ccncn1:

ion formed: atom; proton affinity (eV)
CC(=O)Cc1ccnc[nH+]1: N; 9.665
CC(=O)Cc1cc[nH+]cn1: N; 9.473

CC(=O)Cc1nccc(-c2ccc(C#N)cc2)n1:

CC(=O)Cc1nc(-c2ccc(C#N)cc2)cc[nH+]1: N; 9.795
CC(=O)Cc1nccc(-c2ccc(C#N)cc2)[nH+]1: N; 9.750
CC(=O)Cc1nccc(-c2ccc(C#[NH+])cc2)n1: N; 8.508

CC(=O)Cc1nccc(-c2ccc(N)cc2)n1:

CC(=O)Cc1nc(-c2ccc(N)cc2)cc[nH+]1: N; 10.357
CC(=O)Cc1nccc(-c2ccc(N)cc2)[nH+]1: N; 10.311
CC(=O)Cc1nccc(-c2ccc([NH3+])cc2)n1: N; 9.080

CC(=O)Cc1ncccn1:

CC(=O)Cc1nccc[nH+]1: N; 9.785

CC(=O)Nc1ccnc(-c2ccccc2)n1:

CC(=O)Nc1cc[nH+]c(-c2ccccc2)n1: N; 9.884
CC(=O)Nc1ccnc(-c2ccccc2)[nH+]1: N; 9.852

CC(=O)Nc1ccnc(C#N)n1:

CC(=O)Nc1cc[nH+]c(C#N)n1: N; 9.119
CC(=[OH+])Nc1ccnc(C#N)n1: O; 8.899
CC(=O)Nc1ccnc(C#[NH+])n1: N; 8.272

CC(=O)Nc1ccnc(C(C)(C)C)n1:

CC(=O)Nc1cc[nH+]c(C(C)(C)C)n1: N; 9.984
CC(=O)Nc1ccnc(C(C)(C)C)[nH+]1: N; 9.921

CC(=O)Nc1ccnc(C(C)=O)n1:

CC(=O)Nc1cc[nH+]c(C(C)=O)n1: N; 9.819
CC(=O)c1nccc(NC(C)=[OH+])n1: O; 9.392
CC(=O)Nc1ccnc(C(C)=[OH+])n1: O; 9.139

CC(=O)Nc1ccnc(C(C)C)n1:

CC(=O)Nc1cc[nH+]c(C(C)C)n1: N; 9.914
CC(=O)Nc1ccnc(C(C)C)[nH+]1: N; 9.843
CC(=[OH+])Nc1ccnc(C(C)C)n1: O; 8.926

CC(=O)Nc1ccnc(C(F)(F)F)n1:

CC(=O)Nc1cc[nH+]c(C(F)(F)F)n1: N; 9.305
CC(=[OH+])Nc1ccnc(C(F)(F)F)n1: O; 8.596

CC(=O)Nc1ccnc(C(N)=O)n1:

CC(=O)Nc1cc[nH+]c(C(N)=O)n1: N; 9.842
CC(=O)Nc1ccnc(C(N)=O)[nH+]1: N; 9.760
CC(=O)Nc1ccnc(C(N)=[OH+])n1: O; 9.569
CC(=[OH+])Nc1ccnc(C(N)=O)n1: O; 9.418

CC(=O)Nc1ccnc(Cl)n1:

CC(=O)Nc1cc[nH+]c(Cl)n1: N; 9.460
CC(=[OH+])Nc1ccnc(Cl)n1: O; 8.688